# Bond dissociation enthalpy by substituent (computed, gas phase, 298.15 K, ±2 kJ/mol)

| substituent | molecule | product | bond dissociation enthalpy (kJ/mol) |
| --- | --- | --- | --- |
| bromo | CC(C)(Br)CC(=O)O | [CH2]C(C)(Br)CC(=O)O + [H] | 418.7 |
| mercapto | CC(C)(S)CC(=O)O | [CH2]C(C)(S)CC(=O)O + [H] | 421.7 |
| methylsulfonyl | CC(C)(CC(=O)O)S(C)(=O)=O | [CH2]C(C)(CC(=O)O)S(C)(=O)=O + [H] | 422.8 |
| methylthio | CSC(C)(C)CC(=O)O | [CH2]C(C)(CC(=O)O)SC + [H] | 423.8 |
| acetyl | CC(=O)C(C)(C)CC(=O)O | [CH2]C(C)(CC(=O)O)C(C)=O + [H] | 424.5 |
| tert-butyl | CC(C)(C)C(C)(C)CC(=O)O | [CH2]C(C)(CC(=O)O)C(C)(C)C + [H] | 424.6 |
| formyl | CC(C)(C=O)CC(=O)O | [CH2]C(C)(C=O)CC(=O)O + [H] | 424.7 |
| aminomethyl | CC(C)(CN)CC(=O)O | [CH2]C(C)(CN)CC(=O)O + [H] | 426.2 |
| isopropyl | CC(C)C(C)(C)CC(=O)O | [CH2]C(C)(CC(=O)O)C(C)C + [H] | 426.3 |
| carbamoyl | CC(C)(CC(=O)O)C(N)=O | [CH2]C(C)(CC(=O)O)C(N)=O + [H] | 426.7 |
| H | CC(C)CC(=O)O | [CH2]C(C)CC(=O)O + [H] | 427.0 |
| chloro | CC(C)(Cl)CC(=O)O | [CH2]C(C)(Cl)CC(=O)O + [H] | 427.1 |
| phenyl | CC(C)(CC(=O)O)c1ccccc1 | [CH2]C(C)(CC(=O)O)c1ccccc1 + [H] | 427.3 |
| methoxy | COC(C)(C)CC(=O)O | [CH2]C(C)(CC(=O)O)OC + [H] | 427.6 |
| ethyl | CCC(C)(C)CC(=O)O | [CH2]C(C)(CC)CC(=O)O + [H] | 427.6 |
| cyclopropyl | CC(C)(CC(=O)O)C1CC1 | [CH2]C(C)(CC(=O)O)C1CC1 + [H] | 428.1 |
| benzyl | CC(C)(CC(=O)O)Cc1ccccc1 | [CH2]C(C)(CC(=O)O)Cc1ccccc1 + [H] | 428.1 |
| hydroxymethyl | CC(C)(CO)CC(=O)O | [CH2]C(C)(CO)CC(=O)O + [H] | 428.4 |
| dimethylamino | CN(C)C(C)(C)CC(=O)O | [CH2]C(C)(CC(=O)O)N(C)C + [H] | 428.5 |
| methoxycarbonyl | COC(=O)C(C)(C)CC(=O)O | [CH2]C(C)(CC(=O)O)C(=O)OC + [H] | 428.9 |
| amino | CC(C)(N)CC(=O)O | [CH2]C(C)(N)CC(=O)O + [H] | 428.9 |
| carboxy | CC(C)(CC(=O)O)C(=O)O | [CH2]C(C)(CC(=O)O)C(=O)O + [H] | 428.9 |
| vinyl | C=CC(C)(C)CC(=O)O | [CH2]C(C)(C=C)CC(=O)O + [H] | 429.4 |
| methyl | CC(C)(C)CC(=O)O | [CH2]C(C)(C)CC(=O)O + [H] | 430.0 |
| hydroxy | CC(C)(O)CC(=O)O | [CH2]C(C)(O)CC(=O)O + [H] | 431.2 |
| nitro | CC(C)(CC(=O)O)[N+](=O)[O-] | [CH2]C(C)(CC(=O)O)[N+](=O)[O-] + [H] | 431.4 |
| ethynyl | C#CC(C)(C)CC(=O)O | C#CC([CH2])(C)CC(=O)O + [H] | 431.4 |
| trifluoromethyl | CC(C)(CC(=O)O)C(F)(F)F | [CH2]C(C)(CC(=O)O)C(F)(F)F + [H] | 431.7 |
| acetamido | CC(=O)NC(C)(C)CC(=O)O | [CH2]C(C)(CC(=O)O)NC(C)=O + [H] | 432.7 |
| cyano | CC(C)(C#N)CC(=O)O | [CH2]C(C)(C#N)CC(=O)O + [H] | 432.8 |
| acetoxy | CC(=O)OC(C)(C)CC(=O)O | [CH2]C(C)(CC(=O)O)OC(C)=O + [H] | 432.8 |
| fluoro | CC(C)(F)CC(=O)O | [CH2]C(C)(F)CC(=O)O + [H] | 433.4 |